# Enthalpies of isomers of C8H16O3 (computed, isolated molecules, 298.15 K, from a machine-learned potential, ±0.02 eV)

| isomer | enthalpy above the lowest of these (eV) |
| --- | --- |
| CC(=O)CC(O)(O)C(C)(C)C | 0.299 |
| COC(O)(CC1CCC1)OC | 2.079 |
| CC(C)(C)C[C@@H](O)CC(=O)O | 0.000 |
| CO[C@@](O)(CCO)CC1CC1 | 2.105 |
| OCCC(O)(O)CC1CCC1 | 1.463 |
| CC(C)(C)CC(O)(O)[C@@H]1CO1 | 1.737 |